## Fish of single atoms of H, H14, calculated

Start (Å):
H 1.70 0.46 -0.02
H 0.92 0.94 0.06
H 0.13 1.15 -0.06
H -0.56 0.85 -0.04
H -1.33 0.19 -0.01
H -1.98 -0.37 -0.10
H -2.52 -0.83 0.03
H -2.59 0.09 -0.02
H -2.68 0.93 -0.00
H -2.07 0.48 -0.05
H -0.56 -0.67 -0.04
H 0.04 -1.21 0.13
H 1.03 -0.85 0.05
H 1.78 -0.36 -0.08

Relaxed: 7 H2
Energy released: 440 kcal/mol, ±2%

---

## Fish of single atoms of Mg, Mg15

Start (Å):
Mg 5.60 -0.13 0.01
Mg 3.74 0.88 0.07
Mg 2.05 1.84 0.02
Mg 0.20 2.54 0.05
Mg -1.08 1.71 -0.09
Mg -2.59 0.48 0.01
Mg -4.22 -0.85 -0.04
Mg -5.57 -1.82 -0.06
Mg -5.51 0.04 -0.05
Mg -5.54 1.94 -0.09
Mg -4.15 0.86 0.11
Mg -1.22 -1.61 0.05
Mg 0.28 -2.60 0.04
Mg 2.21 -1.89 0.04
Mg 3.79 -0.89 -0.12

Relaxed: Mg15
Energy released: 78.6 eV, ±2%

Relaxed positions (Å):
Mg 3.60 0.96 0.28
Mg 1.55 2.65 1.29
Mg 1.18 1.26 -1.47
Mg -1.01 1.29 0.75
Mg 0.14 -1.25 -2.59
Mg -1.82 1.11 -2.24
Mg -2.22 -1.56 -0.85
Mg -4.28 -2.00 1.15
Mg -4.53 0.32 -1.10
Mg -3.40 2.95 -0.35
Mg -3.83 0.85 1.85
Mg -1.59 -1.26 2.25
Mg 0.29 -2.83 0.29
Mg 1.34 -0.47 1.68
Mg 2.56 -1.52 -0.98

Heated to 2200 K, 1.5 ps at each temperature: 15 Mg

---

## Heart of single atoms of H, H20

Start (Å):
H (-0.07, 1.15, 0.05); H (0.33, 1.87, 0.06); H (1.33, 2.44, 0.05); H (2.24, 2.43, -0.15); H (3.16, 1.80, -0.00); H (3.45, 0.84, -0.01); H (2.99, -0.11, -0.03); H (2.40, -1.03, 0.07); H (1.72, -1.76, 0.00); H (0.88, -2.30, 0.08); H (0.26, -3.17, 0.02); H (-0.98, -2.43, -0.03); H (-1.66, -1.59, 0.05); H (-2.48, -1.00, 0.06); H (-3.03, -0.25, 0.07); H (-3.30, 0.78, 0.02); H (-3.14, 1.80, -0.05); H (-2.30, 2.41, 0.06); H (-1.40, 2.47, -0.04); H (-0.38, 1.95, 0.01)

Relaxed: 10 H2
Energy released: 15.4 eV, ±2%

Relaxed positions (Å):
H -0.33 0.57 0.10
H 2.49 2.14 0.27
H 2.96 2.70 0.14
H 5.90 3.31 0.23
H 5.89 3.80 -0.32
H 4.98 0.40 -0.19
H 5.29 -0.20 0.13
H 2.61 -1.46 -0.19
H 1.99 -1.85 -0.13
H 0.64 -4.62 -0.19
H 0.02 -4.35 0.12
H -2.74 -3.47 0.69
H -2.68 -3.49 -0.05
H -4.75 -1.31 0.13
H -5.35 -0.88 0.04
H -5.69 1.98 -0.11
H -6.17 2.55 -0.12
H -2.56 4.30 -0.18
H -2.10 4.88 -0.17
H -0.41 1.30 0.10

---

## House of single atoms of B and N, B8N8

Start (Å):
N -3.20 0.02 -0.07
B -1.67 -0.00 0.24
N -0.18 0.03 -0.02
B 1.20 -0.06 -0.03
N 2.73 -0.03 0.04
B 3.05 1.00 0.03
N 3.22 2.57 0.04
B 3.05 3.96 -0.05
N 2.13 5.03 -0.08
B 1.21 6.15 0.01
N 0.05 7.13 -0.02
B -0.85 6.34 -0.12
N -1.89 5.26 0.13
B -2.98 4.35 0.00
N -3.05 2.87 0.09
B -3.28 1.44 -0.00

Relaxed: B8N8
Energy released: 14.2 eV, ±2%

---

## House of single atoms of C and O, C9O7

Start (Å):
O -2.86 0.20 0.07
O -1.48 0.04 0.02
O -0.16 0.11 -0.08
O 1.20 0.03 -0.01
C 2.52 0.06 -0.04
O 2.83 1.01 -0.02
C 2.75 2.21 -0.06
O 2.78 3.66 -0.06
C 2.04 4.68 -0.05
C 1.06 5.69 0.04
C 0.11 6.45 -0.08
O -0.80 5.81 0.08
C -1.79 4.85 -0.05
C -2.82 3.92 0.02
C -2.73 2.61 0.03
C -2.88 1.36 -0.07

Relaxed: C8O4, O2 (oxygen) and CO
Energy released: 703 kcal/mol, ±2%

Relaxed positions (Å):
O -4.04 1.23 0.23
O -1.01 -0.34 0.43
O -0.93 -0.20 -0.76
O 1.88 -2.17 0.23
C 2.45 -1.27 -0.12
O 1.24 2.03 0.14
C 2.37 2.28 0.08
O 2.99 3.53 -0.04
C 2.18 4.55 -0.10
C 1.34 5.43 -0.15
C 0.64 6.64 -0.20
O -0.71 6.47 -0.16
C -1.22 5.26 -0.08
C -1.80 4.18 0.00
C -2.32 2.96 0.09
C -3.28 2.12 0.16

Heated to 2200 K, 1.5 ps at each temperature: C4O2, C3O, O2 (oxygen) and 2 CO

---

## Table of single atoms of C, Cl and Mg, C8Cl6Mg7

Start (Å):
C (-4.43, -3.00, -0.00); Mg (-0.28, -2.92, 0.01); C (1.73, -2.89, 0.06); Cl (3.99, -2.81, 0.05); Mg (4.31, -1.29, -0.12); C (4.45, 0.87, 0.01); Cl (4.40, 2.93, 0.14); Mg (2.33, 2.92, -0.05); C (0.19, 2.78, -0.02); Cl (-1.94, 2.87, -0.05); Mg (-3.88, 2.85, -0.02); C (-4.42, 1.22, -0.04); Cl (-4.31, -0.87, 0.00); Mg (-4.34, -2.96, -2.25); C (-4.44, -2.90, -4.42); Cl (-4.26, 2.88, -2.16); Mg (-4.32, 2.92, -4.31); C (4.38, -2.90, -2.16); Cl (4.40, -2.90, -4.37); Mg (4.40, 2.86, -2.13); C (4.35, 2.94, -4.40)

Relaxed: C8Cl6Mg7
Energy released: 55.0 eV, ±2%